Bond dissociation enthalpy by substituent, calculated (isolated molecules, 298.15 K, machine-learned potential, ±2 kJ/mol):

| substituent | molecule | product | bond dissociation enthalpy (kJ/mol) |
| --- | --- | --- | --- |
| silyl | CS(=O)(=O)C1=CCCC1[SiH3] | CS(=O)(=O)C1=CC[CH]C1[SiH3] + [H] | 398 |
| bromo | CS(=O)(=O)C1=CCCC1Br | CS(=O)(=O)C1=CC[CH]C1Br + [H] | 400 |
| 4-pyridyl | CS(=O)(=O)C1=CCCC1c1ccncc1 | CS(=O)(=O)C1=CC[CH]C1c1ccncc1 + [H] | 405 |
| 2-thienyl | CS(=O)(=O)C1=CCCC1c1cccs1 | CS(=O)(=O)C1=CC[CH]C1c1cccs1 + [H] | 406 |
| H | CS(=O)(=O)C1=CCCC1 | CS(=O)(=O)C1=CC[CH]C1 + [H] | 406 |
| propargyl | C#CCC1CCC=C1S(C)(=O)=O | C#CCC1[CH]CC=C1S(C)(=O)=O + [H] | 407 |
| mercapto | CS(=O)(=O)C1=CCCC1S | CS(=O)(=O)C1=CC[CH]C1S + [H] | 409 |
| acetamido | CC(=O)NC1CCC=C1S(C)(=O)=O | CC(=O)NC1[CH]CC=C1S(C)(=O)=O + [H] | 414 |

| substituent | molecule | product | bond dissociation enthalpy (kJ/mol) |
| --- | --- | --- | --- |
| tert-butyl | CC(C)(C)c1ccncc1C(C)(C)C | CC(C)(C)c1[c]nccc1C(C)(C)C + [H] | 426 |
| cyclopropyl | CC(C)(C)c1ccncc1C1CC1 | CC(C)(C)c1ccn[c]c1C1CC1 + [H] | 438 |
| methylthio | CSc1cnccc1C(C)(C)C | CSc1[c]nccc1C(C)(C)C + [H] | 439 |
| isopropyl | CC(C)c1cnccc1C(C)(C)C | CC(C)c1[c]nccc1C(C)(C)C + [H] | 440 |
| dimethylamino | CN(C)c1cnccc1C(C)(C)C | CN(C)c1[c]nccc1C(C)(C)C + [H] | 441 |
| aminomethyl | CC(C)(C)c1ccncc1CN | CC(C)(C)c1ccn[c]c1CN + [H] | 445 |
| ethyl | CCc1cnccc1C(C)(C)C | CCc1[c]nccc1C(C)(C)C + [H] | 445 |
| hydroxymethyl | CC(C)(C)c1ccncc1CO | CC(C)(C)c1ccn[c]c1CO + [H] | 445 |
| mercapto | CC(C)(C)c1ccncc1S | CC(C)(C)c1ccn[c]c1S + [H] | 445 |
| methyl | Cc1cnccc1C(C)(C)C | Cc1[c]nccc1C(C)(C)C + [H] | 447 |
| benzyl | CC(C)(C)c1ccncc1Cc1ccccc1 | CC(C)(C)c1ccn[c]c1Cc1ccccc1 + [H] | 448 |
| H | CC(C)(C)c1ccncc1 | CC(C)(C)c1c[c]ncc1 + [H] | 448 |
| trifluoromethyl | CC(C)(C)c1ccncc1C(F)(F)F | CC(C)(C)c1ccn[c]c1C(F)(F)F + [H] | 449 |
| acetoxy | CC(=O)Oc1cnccc1C(C)(C)C | CC(=O)Oc1[c]nccc1C(C)(C)C + [H] | 451 |
| carboxy | CC(C)(C)c1ccncc1C(=O)O | CC(C)(C)c1ccn[c]c1C(=O)O + [H] | 451 |
| fluoro | CC(C)(C)c1ccncc1F | CC(C)(C)c1ccn[c]c1F + [H] | 453 |
| ethynyl | C#Cc1cnccc1C(C)(C)C | C#Cc1[c]nccc1C(C)(C)C + [H] | 453 |
| bromo | CC(C)(C)c1ccncc1Br | CC(C)(C)c1ccn[c]c1Br + [H] | 453 |
| chloro | CC(C)(C)c1ccncc1Cl | CC(C)(C)c1ccn[c]c1Cl + [H] | 454 |
| cyano | CC(C)(C)c1ccncc1C#N | CC(C)(C)c1ccn[c]c1C#N + [H] | 455 |